## Computed length of the C=O bond by substituent (gas phase)

substituent,molecule,length of the C=O bond (Å)
methoxycarbonyl,COC(=O)COC(=O)CC(C)C,1.203
ethyl,CCCOC(=O)CC(C)C,1.205
amino,CC(C)CC(=O)OCN,1.207
acetamido,CC(=O)NCOC(=O)CC(C)C,1.209
carboxy,CC(C)CC(=O)OCC(=O)O,1.202
chloro,CC(C)CC(=O)OCCl,1.199
cyano,CC(C)CC(=O)OCC#N,1.200
methoxy,COCOC(=O)CC(C)C,1.204
cyclopropyl,CC(C)CC(=O)OCC1CC1,1.206
formyl,CC(C)CC(=O)OCC=O,1.203
ethynyl,C#CCOC(=O)CC(C)C,1.204
aminomethyl,CC(C)CC(=O)OCCN,1.204
isopropyl,CC(C)COC(=O)CC(C)C,1.206
acetoxy,CC(=O)OCOC(=O)CC(C)C,1.201
benzyl,CC(C)CC(=O)OCCc1ccccc1,1.204
methylthio,CSCOC(=O)CC(C)C,1.205
mercapto,CC(C)CC(=O)OCS,1.205
fluoro,CC(C)CC(=O)OCF,1.198
methyl,CCOC(=O)CC(C)C,1.205
trifluoromethyl,CC(C)CC(=O)OCC(F)(F)F,1.202

substituent,molecule,length of the C=O bond (Å)
cyclopropyl,O=C(CC1CC1)NCC1CC1,1.221
methyl,CCNC(=O)CC1CC1,1.220
acetoxy,CC(=O)OCNC(=O)CC1CC1,1.214
tert-butyl,CC(C)(C)CNC(=O)CC1CC1,1.220
benzyl,O=C(CC1CC1)NCCc1ccccc1,1.220
phenyl,O=C(CC1CC1)NCc1ccccc1,1.220
cyano,N#CCNC(=O)CC1CC1,1.216
carboxy,O=C(O)CNC(=O)CC1CC1,1.220
isopropyl,CC(C)CNC(=O)CC1CC1,1.221
ethynyl,C#CCNC(=O)CC1CC1,1.220
acetyl,CC(=O)CNC(=O)CC1CC1,1.221
bromo,O=C(CC1CC1)NCBr,1.213
nitro,O=C(CC1CC1)NC[N+](=O)[O-],1.212
methoxy,COCNC(=O)CC1CC1,1.217
phenoxy,O=C(CC1CC1)NCOc1ccccc1,1.219
fluoro,O=C(CC1CC1)NCF,1.211
trifluoromethyl,O=C(CC1CC1)NCC(F)(F)F,1.216
amino,NCNC(=O)CC1CC1,1.222
methylsulfonyl,CS(=O)(=O)CNC(=O)CC1CC1,1.218
acetamido,CC(=O)NCNC(=O)CC1CC1,1.222